Calculated deprotonation enthalpies (gas phase, 298.15 K, ±2 kJ/mol)

CC(=O)NC1CCCC(NC(C)=O)O1:

ion formed                     atom  deprotonation enthalpy (kJ/mol)
CC(=O)[N-]C1CCCC(NC(C)=O)O1    N     1454
[CH2-]C(=O)NC1CCCC(NC(C)=O)O1  C     1519

O=C(O)CCC(=O)C(=O)CCO:

ion formed                 atom  deprotonation enthalpy (kJ/mol)
O=C([O-])CCC(=O)C(=O)CCO   O     1350
O=C(O)C[CH-]C(=O)C(=O)CCO  C     1413
O=C(O)CCC(=O)C(=O)[CH-]CO  C     1427
O=C(O)[CH-]CC(=O)C(=O)CCO  C     1449

CSc1ccc2c(N)c[nH]c2c1:

ion formed                 atom  deprotonation enthalpy (kJ/mol)
CSc1ccc2c(N)c[n-]c2c1      N     1449
CSc1ccc2c([NH-])c[nH]c2c1  N     1545

CCc1ccc(S)cn1:

ion formed        atom  deprotonation enthalpy (kJ/mol)
CCc1ccc([S-])cn1  S     1403